## Molecules in contact, calculated (isolated molecules, best geometry found, against the relaxed molecules far apart, machine-learned potential, ±0.004 eV)

{"pair": "[SiH3][C@@H]1CCCO1 with methyl formate, COC=O", "energy_gained_on_contact_ev": 0.208, "closest_contact": "O···H 2.32 Å"}